**Proton affinities of CSCc1ccccc1, computed (isolated molecules, 298.15 K, from a machine-learned potential, ±0.02 eV)**

{"ion_formed": "C[SH+]Cc1ccccc1", "atom": "S", "proton_affinity_ev": 8.862}